Computed reaction enthalpies from bond strengths (isolated molecules, 298.15 K, bond dissociation enthalpies in kJ/mol, ±2 kJ/mol)

CC(=O)CC=CCO[N+](=O)[O-] + water (O) → CC(=O)CC=CO + methyl nitrate (CO[N+](=O)[O-])
Broken: C-C in CC(=O)CC=CCO[N+](=O)[O-] 423.4, O-H in water (O) 496.4
Formed: C-O in CC(=O)CC=CO 471.2, C-H in methyl nitrate (CO[N+](=O)[O-]) 419.3
ΔH = 919.8 - 890.5 = 29.3 kJ/mol